Conformers of Fc1nc(C2CC2)cs1, calculated (gas phase, atoms numbered as in the SMILES, hydrogens last, ±0.1 kcal/mol):

conformer: shape, ΔE (kcal/mol)
1: N3-C4-C5-C6 94°, 0.00
2: N3-C4-C5-C6 145°, 0.40